Calculated interaction energies (gas phase, molecules kept rigid in the shapes that they have in contact, zero with the same shapes far apart, machine-learned potential, ±0.1 kcal/mol):

methylammonium, C[NH3+] and hydrogen chloride, Cl, H···Cl

distance (Å): energy (kcal/mol)
- 1.88: -3.8
- 2.08: -7.1
- 2.28: -7.9
- 2.48: -7.5
- 2.68: -6.6
- 2.98: -5.3
- 3.28: -4.2
- 3.78: -2.9
- 4.28: -2.1
- 5.28: -1.2
- 6.28: -0.8
- 8.28: -0.4

COC/C=C/Cl and acetamide, CC(N)=O, O···H

- 1.55: -3.3
- 1.75: -7.8
- 1.95: -8.8
- 2.15: -8.3
- 2.35: -7.2
- 2.65: -5.5
- 2.95: -4.1
- 3.45: -2.5
- 3.95: -1.6
- 4.95: -0.7
- 5.95: -0.4
- 7.95: -0.2

chlorobenzene, Clc1ccccc1 and glyoxal, O=CC=O, Cl···C

- 3.03: -2.5
- 3.23: -4.2
- 3.43: -4.6
- 3.63: -4.4
- 3.83: -3.9
- 4.13: -3.1
- 4.43: -2.3
- 4.93: -1.5
- 5.43: -0.9
- 6.43: -0.4
- 7.43: -0.2
- 9.43: -0.1

N/C=C/B(O)O and ethylene, C=C, N···C

- 3.04: -1.2
- 3.24: -2.4
- 3.44: -2.6
- 3.64: -2.5
- 3.84: -2.2
- 4.14: -1.7
- 4.44: -1.2
- 4.94: -0.8
- 5.44: -0.5
- 6.44: -0.2
- 7.44: -0.1
- 9.44: 0.0

BrN1CC1 and phenol, Oc1ccccc1, N···H

- 1.48: -3.3
- 1.68: -8.2
- 1.88: -9.2
- 2.08: -8.7
- 2.28: -7.5
- 2.58: -5.7
- 2.88: -4.2
- 3.38: -2.6
- 3.88: -1.6
- 4.88: -0.7
- 5.88: -0.3
- 7.88: -0.1

O=CNC(=O)O and water, O, H···O

- 1.34: -3.6
- 1.54: -10.6
- 1.74: -12.1
- 1.94: -11.3
- 2.14: -9.7
- 2.44: -7.3
- 2.74: -5.3
- 3.24: -3.1
- 3.74: -1.9
- 4.74: -0.8
- 5.74: -0.4
- 7.74: -0.1